Acidities of O=CC1CCN(Br)CC1 (computed, gas phase, 298.15 K, ±0.02 eV):

{"ion_formed": "O=C[C-]1CCN(Br)CC1", "atom": "C", "deprotonation_enthalpy_ev": 15.362}